# Computed bond dissociation enthalpies (gas phase, 298.15 K, machine-learned potential, ±0.5 kcal/mol)

## O=S1(=O)CCC=C1O

bond: radicals formed | bond dissociation enthalpy (kcal/mol)
- C-O: O=S1(=O)[C]=CCC1 + [OH] | 113.4
- C-H: O=S1(=O)[CH]CC=C1O + [H] | 99.9
- C-H: O=S1(=O)C[CH]C=C1O + [H] | 85.5
- C-H: O=S1(=O)CC[C]=C1O + [H] | 114.1
- O-H: [O]C1=CCCS1(=O)=O + [H] | 86.1

## COC(C#N)(CC#N)OC

- C-O: [CH3] + COC([O])(C#N)CC#N | 88.9
- C-O: C[O] + CO[C](C#N)CC#N | 77.4
- C-C: CO[C](CC#N)OC + [C]#N | 109.8
- C-C: CO[C](C#N)OC + [CH2]C#N | 71.3
- C-C: [CH2]C(C#N)(OC)OC + [C]#N | 119.0
- C-H: [CH2]OC(C#N)(CC#N)OC + [H] | 98.2
- C-H: COC(C#N)([CH]C#N)OC + [H] | 95.5

## NCCN=CCBr

- C-N: [NH2] + [CH2]CN=CCBr | 87.6
- C-C: [CH2]N + [CH2]N=CCBr | 71.5
- C-N: [CH2]CN + [N]=CCBr | 78.8
- C-C: [CH]=NCCN + [CH2]Br | 89.9
- C-Br: [CH2]C=NCCN + [Br] | 59.2
- N-H: [NH]CCN=CCBr + [H] | 100.5
- C-H: N[CH]CN=CCBr + [H] | 92.8
- C-H: NC[CH]N=CCBr + [H] | 86.0
- C-H: NCCN=[C]CBr + [H] | 99.4
- C-H: NCCN=C[CH]Br + [H] | 89.0

## COC(=O)C1COC(S(C)(=O)=O)C1

- C-O: [CH3] + CS(=O)(=O)C1CC(C([O])=O)CO1 | 88.7
- C-O: C[O] + CS(=O)(=O)C1CC([C]=O)CO1 | 101.1
- C-C: CO[C]=O + CS(=O)(=O)C1C[CH]CO1 | 92.0
- C-S: COC(=O)C1C[CH]OC1 + C[S](=O)=O | 69.1
- C-S: COC(=O)C1COC([S](=O)=O)C1 + [CH3] | 71.3
- C-H: [CH2]OC(=O)C1COC(S(C)(=O)=O)C1 + [H] | 99.8
- C-H: COC(=O)[C]1COC(S(C)(=O)=O)C1 + [H] | 92.1
- C-H: COC(=O)C1[CH]OC(S(C)(=O)=O)C1 + [H] | 96.3
- C-H: COC(=O)C1CO[C](S(C)(=O)=O)C1 + [H] | 96.7
- C-H: [CH2]S(=O)(=O)C1CC(C(=O)OC)CO1 + [H] | 105.3
- C-H: COC(=O)C1[CH]C(S(C)(=O)=O)OC1 + [H] | 99.8

## CC(=O)c1ccc([N+](=O)[O-])s1

- C-C: [CH3] + O=[C]c1ccc([N+](=O)[O-])s1 | 86.3
- C-C: C[C]=O + O=[N+]([O-])c1cc[c]s1 | 102.6
- C-H: [CH2]C(=O)c1ccc([N+](=O)[O-])s1 + [H] | 96.6
- C-H: CC(=O)c1[c]cc([N+](=O)[O-])s1 + [H] | 115.7
- C-H: CC(=O)c1c[c]c([N+](=O)[O-])s1 + [H] | 118.3
- C-N: CC(=O)c1cc[c]s1 + O=[N+][O-] | 72.7

## NC(C(=O)NCC(F)(F)F)[N+](=O)[O-]

- C-N: [NH2] + O=C([CH][N+](=O)[O-])NCC(F)(F)F | 87.7
- C-C: N[CH][N+](=O)[O-] + O=[C]NCC(F)(F)F | 71.8
- C-N: NC([C]=O)[N+](=O)[O-] + [NH]CC(F)(F)F | 101.8
- C-N: [NH]C(=O)C(N)[N+](=O)[O-] + [CH2]C(F)(F)F | 99.4
- C-C: [CH2]NC(=O)C(N)[N+](=O)[O-] + F[C](F)F | 91.9
- C-F: NC(C(=O)NC[C](F)F)[N+](=O)[O-] + [F] | 128.0
- N-H: [NH]C(C(=O)NCC(F)(F)F)[N+](=O)[O-] + [H] | 105.1
- C-H: N[C](C(=O)NCC(F)(F)F)[N+](=O)[O-] + [H] | 75.6
- N-H: NC(C(=O)[N]CC(F)(F)F)[N+](=O)[O-] + [H] | 110.4
- C-H: NC(C(=O)N[CH]C(F)(F)F)[N+](=O)[O-] + [H] | 96.2
- C-N: N[CH]C(=O)NCC(F)(F)F + O=[N+][O-] | 48.5

## CC#CCC#N

- C-C: [CH3] + [C]#CCC#N | 127.3
- C-C: [C]#CC + [CH2]C#N | 114.1
- C-C: [CH2]C#CC + [C]#N | 105.7
- C-H: [CH2]C#CCC#N + [H] | 91.9
- C-H: CC#C[CH]C#N + [H] | 83.1

## CN(C)C1CCCC(c2ccccc2)O1

- C-N: [CH3] + C[N]C1CCCC(c2ccccc2)O1 | 80.0
- C-N: C[N]C + [CH]1CCCC(c2ccccc2)O1 | 81.5
- C-C: CN(C)C1CCC[CH]O1 + [c]1ccccc1 | 100.4
- C-H: [CH2]N(C)C1CCCC(c2ccccc2)O1 + [H] | 93.6
- C-H: CN(C)[C]1CCCC(c2ccccc2)O1 + [H] | 93.1
- C-H: CN(C)C1[CH]CCC(c2ccccc2)O1 + [H] | 99.8
- C-H: CN(C)C1C[CH]CC(c2ccccc2)O1 + [H] | 99.0
- C-H: CN(C)C1CC[CH]C(c2ccccc2)O1 + [H] | 101.0
- C-H: CN(C)C1CCC[C](c2ccccc2)O1 + [H] | 84.6
- C-H: CN(C)C1CCCC(c2[c]cccc2)O1 + [H] | 112.3
- C-H: CN(C)C1CCCC(c2c[c]ccc2)O1 + [H] | 112.5
- C-H: CN(C)C1CCCC(c2cc[c]cc2)O1 + [H] | 112.8